Proton affinities of C#CCC=NCN(C)C (calculated, gas phase, 298.15 K, from a machine-learned potential, ±0.5 kcal/mol)

| ion formed | atom | proton affinity (kcal/mol) |
| --- | --- | --- |
| C#CCC=NC[NH+](C)C | N | 229.8 |
| C#CCC=[NH+]CN(C)C | N | 227.6 |